Calculated bond dissociation enthalpy by substituent (isolated molecules, 298.15 K, ±0.5 kcal/mol):

substituent: molecule, product, bond dissociation enthalpy (kcal/mol)
isopropyl: CC(=O)OCNCC(C)C, CC(=O)OC[N]CC(C)C + [H], 99.1
carbamoyl: CC(=O)OCNCC(N)=O, CC(=O)OC[N]CC(N)=O + [H], 97.5
acetyl: CC(=O)CNCOC(C)=O, CC(=O)C[N]COC(C)=O + [H], 98.6
methylthio: CSCNCOC(C)=O, CSC[N]COC(C)=O + [H], 99.8
chloro: CC(=O)OCNCCl, CC(=O)OC[N]CCl + [H], 102.7
cyclopropyl: CC(=O)OCNCC1CC1, CC(=O)OC[N]CC1CC1 + [H], 99.8
mercapto: CC(=O)OCNCS, CC(=O)OC[N]CS + [H], 99.7
acetoxy: CC(=O)OCNCOC(C)=O, CC(=O)OC[N]COC(C)=O + [H], 103.9
ethyl: CCCNCOC(C)=O, CCC[N]COC(C)=O + [H], 98.5
fluoro: CC(=O)OCNCF, CC(=O)OC[N]CF + [H], 104.3
aminomethyl: CC(=O)OCNCCN, CC(=O)OC[N]CCN + [H], 97.1
vinyl: C=CCNCOC(C)=O, C=CC[N]COC(C)=O + [H], 98.9
nitro: CC(=O)OCNC[N+](=O)[O-], CC(=O)OC[N]C[N+](=O)[O-] + [H], 104.4
benzyl: CC(=O)OCNCCc1ccccc1, CC(=O)OC[N]CCc1ccccc1 + [H], 99.6
methylsulfonyl: CC(=O)OCNCS(C)(=O)=O, CC(=O)OC[N]CS(C)(=O)=O + [H], 100.9
ethynyl: C#CCNCOC(C)=O, C#CC[N]COC(C)=O + [H], 99.8
dimethylamino: CC(=O)OCNCN(C)C, CC(=O)OC[N]CN(C)C + [H], 99.7
methoxycarbonyl: COC(=O)CNCOC(C)=O, COC(=O)C[N]COC(C)=O + [H], 99.5
phenyl: CC(=O)OCNCc1ccccc1, CC(=O)OC[N]Cc1ccccc1 + [H], 100.3
H: CNCOC(C)=O, C[N]COC(C)=O + [H], 98.8

carboxy: CC(C)(C)CCCCC(=O)O, [CH2]CCC(C)(C)C + [CH2]C(=O)O, 86.3
dimethylamino: CN(C)CCCCC(C)(C)C, [CH2]N(C)C + [CH2]CCC(C)(C)C, 80.9
aminomethyl: CC(C)(C)CCCCCN, [CH2]CCC(C)(C)C + [CH2]CN, 88.9
vinyl: C=CCCCCC(C)(C)C, [CH2]C=C + [CH2]CCC(C)(C)C, 74.6
carbamoyl: CC(C)(C)CCCCC(N)=O, [CH2]CCC(C)(C)C + [CH2]C(N)=O, 86.5
formyl: CC(C)(C)CCCCC=O, [CH2]CCC(C)(C)C + [CH2]C=O, 82.8
methoxy: COCCCCC(C)(C)C, [CH2]OC + [CH2]CCC(C)(C)C, 86.6
acetoxy: CC(=O)OCCCCC(C)(C)C, [CH2]OC(C)=O + [CH2]CCC(C)(C)C, 89.6
H: CCCCC(C)(C)C, [CH3] + [CH2]CCC(C)(C)C, 89.5
mercapto: CC(C)(C)CCCCS, [CH2]CCC(C)(C)C + [CH2]S, 83.3
cyano: CC(C)(C)CCCCC#N, [CH2]CCC(C)(C)C + [CH2]C#N, 83.8
cyclopropyl: CC(C)(C)CCCCC1CC1, [CH2]CCC(C)(C)C + [CH2]C1CC1, 86.3
tert-butyl: CC(C)(C)CCCCC(C)(C)C, [CH2]C(C)(C)C + [CH2]CCC(C)(C)C, 88.8
trifluoromethyl: CC(C)(C)CCCCC(F)(F)F, [CH2]CCC(C)(C)C + [CH2]C(F)(F)F, 93.3
ethyl: CCCCCCC(C)(C)C, [CH2]CC + [CH2]CCC(C)(C)C, 88.9
nitro: CC(C)(C)CCCC[N+](=O)[O-], [CH2]CCC(C)(C)C + [CH2][N+](=O)[O-], 91.3
acetamido: CC(=O)NCCCCC(C)(C)C, [CH2]NC(C)=O + [CH2]CCC(C)(C)C, 84.1
acetyl: CC(=O)CCCCC(C)(C)C, [CH2]C(C)=O + [CH2]CCC(C)(C)C, 84.1
phenyl: CC(C)(C)CCCCc1ccccc1, [CH2]CCC(C)(C)C + [CH2]c1ccccc1, 77.5
chloro: CC(C)(C)CCCCCl, [CH2]CCC(C)(C)C + [CH2]Cl, 88.9

H: C=CC(C)CO, C=C[CH]CO + [CH3], 77.2
2-hydroxyethyl: C=CC(CO)CCCO, C=C[CH]CO + [CH2]CCO, 75.1
methoxy: C=CC(CO)COC, C=C[CH]CO + [CH2]OC, 74.2
allyl: C=CCCC(C=C)CO, [CH2]CC=C + C=C[CH]CO, 76.9
methyl: C=CC(CC)CO, C=C[CH]CO + [CH2]C, 76.2
methylsulfonyl: C=CC(CO)CS(C)(=O)=O, C=C[CH]CO + [CH2]S(C)(=O)=O, 80.3